Isomers, computed (gas phase, 298.15 K)

C10H13N3O3S (±1.1 kJ/mol)

isomer: enthalpy above the lowest of these (kJ/mol)
CS(=O)(=O)[C@H]1CCN[C@@H]1C(=O)c1ccncn1: 0
CS(=O)(=O)[C@H]1CCN[C@H]1C(=O)c1ccncn1: 3

C5H10O2 (±0.7 kJ/mol)

C/C=C/COOC: 0
C/C=C\COOC: 6

C9H17ClN2 (±2 kJ/mol)

Cl[C@]12CCNCC[C@H]1CNCC2: 0
CN[C@H]1CC[C@H]2N[C@H](C)[C@H]2[C@H]1Cl: 75

C14H18ClN (±1.1 kJ/mol)

CN(C)[C@H]1CCC=C[C@@H]1c1ccc(Cl)cc1: 0
CN(C)[C@H]1CCC=C[C@H]1c1ccc(Cl)cc1: 5

C2H4BBrO2 (±1.2 kJ/mol)

O=C(O)CBBr: 143
OB(O)/C=C\Br: 0

C12H18N2O4S (±1.2 kJ/mol)

CO[C@H]1CC[C@H](CO)[C@H](O)N1C(=O)Nc1ccsc1: 0
CO[C@H]1CC[C@@H](CO)[C@@H](O)N1C(=O)Nc1ccsc1: 3
CO[C@H]1CC[C@@H](CO)[C@H](O)N1C(=O)Nc1ccsc1: 11
CO[C@H]1CC[C@H](CO)[C@@H](O)N1C(=O)Nc1ccsc1: 1

C4H7BrClF (±1.4 kJ/mol)

FCCC[C@H](Cl)Br: 14
FC[C@H](Br)CCCl: 0

C12H16N4O6S (±1.4 kJ/mol)

CO[C@]12OC[C@H](S(=O)(=O)Nc3cnncn3)[C@H]1CC[C@@H]2C(=O)O: 0
CO[C@]12OC[C@H](S(=O)(=O)Nc3cnncn3)[C@H]1CC[C@H]2C(=O)O: 4
CO[C@]12OC[C@H](S(=O)(=O)Nc3cnncn3)[C@@H]1CC[C@@H]2C(=O)O: 66
CO[C@]12OC[C@@H](S(=O)(=O)Nc3cnncn3)[C@H]1CC[C@H]2C(=O)O: 10